Calculated positions (Å), a relaxed molecule. Atoms in the order of the SMILES, hydrogens last

C/N=C(\COC)CN(C)C

Bonds of each atom but hydrogen, with their lengths:
C1: N2 1.455, H11 1.088, H12 1.090, H13 1.088
N2: C1 1.455, C3 1.272
C3: N2 1.272, C4 1.523, C7 1.505
C4: C3 1.523, O5 1.412, H14 1.094, H15 1.091
O5: C4 1.412, C6 1.410
C6: O5 1.410, H16 1.086, H17 1.094, H18 1.095
C7: C3 1.505, N8 1.457, H19 1.098, H20 1.094
N8: C7 1.457, C9 1.453, C10 1.452
C9: N8 1.453, H21 1.088, H22 1.090, H23 1.101
C10: N8 1.452, H24 1.088, H25 1.101, H26 1.088

Double bond: N2=C3

N2=C3 Z: C1 and C4 on the same side

atom x y z
C1 1.293 -0.425 2.640
N2 1.411 -0.217 1.205
C3 0.369 0.027 0.517
C4 -1.049 0.145 1.061
O5 -1.164 1.062 2.129
C6 -0.867 2.380 1.725
C7 0.523 0.232 -0.966
N8 -0.309 -0.706 -1.708
C9 0.213 -2.057 -1.592
C10 -0.384 -0.322 -3.106
H11 2.066 -1.129 2.942
H12 0.318 -0.791 2.962
H13 1.480 0.516 3.154
H14 -1.718 0.422 0.241
H15 -1.381 -0.819 1.448
H16 -1.044 3.024 2.581
H17 0.177 2.480 1.413
H18 -1.515 2.693 0.900
H19 1.587 0.150 -1.226
H20 0.184 1.242 -1.213
H21 0.276 -2.349 -0.546
H22 -0.454 -2.748 -2.107
H23 1.219 -2.149 -2.031
H24 -1.030 -1.016 -3.640
H25 0.604 -0.327 -3.591
H26 -0.805 0.678 -3.193